## Calculated reaction thermochemistry (isolated molecules, 298.15 K, ±0.4 to 1 kcal/mol)

reaction	type	reaction enthalpy (kcal/mol)	Gibbs energy of reaction (kcal/mol)
C#CCN(C)C(=O)CCC + chlorine (ClCl) ⇌ C#CCN(CCl)C(=O)CCC + hydrogen chloride (Cl)	chlorination of a saturated carbon	-31.3	-30.3
C#CCN(C)C(=O)CCC + water (O) ⇌ C#CCNC + CCCC(=O)O	hydrolysis of the C(=O)-N bond	4.1	2.5
C#CCN(C)C(=O)CCC + methane (C) ⇌ acetylene (C#C) + CCCC(=O)N(C)CC	exchange of groups with methane	4.7	4.5
C#CCN(C)C(=O)CCC + hydrogen ([H][H]) ⇌ C=CCN(C)C(=O)CCC	hydrogenation of the C#C bond to C=C	-42.8	-33.6
C#CCN(C)C(=O)CCC + chlorine (ClCl) ⇌ C#CCN(C)C(=O)CC(C)Cl + hydrogen chloride (Cl)	chlorination of a saturated carbon	-31.8	-31.1
CC(N)F + chlorine (ClCl) ⇌ CC(N)(F)Cl + hydrogen chloride (Cl)	chlorination of a saturated carbon	-30.6	-29.9
CC(N)F + methane (C) ⇌ ethane (CC) + NCF	exchange of groups with methane	7.8	6.9
CC(N)F + chlorine (ClCl) ⇌ NC(F)CCl + hydrogen chloride (Cl)	chlorination of a saturated carbon	-26.4	-25.8
COCCC(C)C + methane (C) ⇌ ethane (CC) + CCCCOC	exchange of groups with methane	4.1	2.9
COCCC(C)C + chlorine (ClCl) ⇌ COCC(Cl)C(C)C + hydrogen chloride (Cl)	chlorination of a saturated carbon	-31.1	-30.4
COCCC(C)C + chlorine (ClCl) ⇌ CC(C)CCOCCl + hydrogen chloride (Cl)	chlorination of a saturated carbon	-32.9	-31.9
COCCC(C)C + methane (C) ⇌ CCC(C)C + dimethyl ether (COC)	exchange of groups with methane	5.9	4.3
CC(=O)NC1NC1c1ccc(F)cc1 + chlorine (ClCl) ⇌ CC(=O)NC1(Cl)NC1c1ccc(F)cc1 + hydrogen chloride (Cl)	chlorination of a saturated carbon	-30.8	-29.5
CC(=O)NC1NC1c1ccc(F)cc1 + methane (C) ⇌ ethane (CC) + O=CNC1NC1c1ccc(F)cc1	exchange of groups with methane	8.0	8.3
CC(=O)NC1NC1c1ccc(F)cc1 + chlorine (ClCl) ⇌ CC(=O)NC1NC1c1ccc(F)c(Cl)c1 + hydrogen chloride (Cl)	chlorination of the aromatic ring	-28.3	-26.9
CC(=O)NC1NC1c1ccc(F)cc1 + chlorine (ClCl) ⇌ CC(=O)NC1NC1c1ccc(F)cc1Cl + hydrogen chloride (Cl)	chlorination of the aromatic ring	-28.5	-27.2
CC(=O)NC1NC1c1ccc(F)cc1 + chlorine (ClCl) ⇌ O=C(CCl)NC1NC1c1ccc(F)cc1 + hydrogen chloride (Cl)	chlorination of a saturated carbon	-26.6	-25.1
CC(=O)NC1NC1c1ccc(F)cc1 + nitric acid (O[N+](=O)[O-]) ⇌ CC(=O)NC1NC1c1ccc(F)cc1[N+](=O)[O-] + water (O)	nitration of the aromatic ring with nitric acid	-28.4	-25.8
CC(=O)NC1NC1c1ccc(F)cc1 + nitric acid (O[N+](=O)[O-]) ⇌ CC(=O)NC1NC1c1ccc(F)c([N+](=O)[O-])c1 + water (O)	nitration of the aromatic ring with nitric acid	-23.4	-21.7
CC(=O)NC1NC1c1ccc(F)cc1 + water (O) ⇌ acetic acid (CC(=O)O) + NC1NC1c1ccc(F)cc1	hydrolysis of the C(=O)-N bond	2.9	2.1
COc1ccc(C(N)=O)nn1 + nitric acid (O[N+](=O)[O-]) ⇌ COc1cc([N+](=O)[O-])c(C(N)=O)nn1 + water (O)	nitration of the aromatic ring with nitric acid	-18.3	-16.9
COc1ccc(C(N)=O)nn1 + water (O) ⇌ COc1ccc(C(=O)O)nn1 + ammonia (N)	hydrolysis of the C(=O)-N bond	4.0	4.5
COc1ccc(C(N)=O)nn1 + chlorine (ClCl) ⇌ COc1nnc(C(N)=O)cc1Cl + hydrogen chloride (Cl)	chlorination of the aromatic ring	-26.6	-26.1
COc1ccc(C(N)=O)nn1 + methane (C) ⇌ COc1ccc(C)nn1 + formamide (NC=O)	exchange of groups with methane	11.1	8.2
COc1ccc(C(N)=O)nn1 + chlorine (ClCl) ⇌ COc1cc(Cl)c(C(N)=O)nn1 + hydrogen chloride (Cl)	chlorination of the aromatic ring	-22.5	-21.9
COc1ccc(C(N)=O)nn1 + chlorine (ClCl) ⇌ NC(=O)c1ccc(OCCl)nn1 + hydrogen chloride (Cl)	chlorination of a saturated carbon	-28.3	-27.5
COc1ccc(C(N)=O)nn1 + nitric acid (O[N+](=O)[O-]) ⇌ COc1nnc(C(N)=O)cc1[N+](=O)[O-] + water (O)	nitration of the aromatic ring with nitric acid	-20.3	-19.1
NC(=O)c1ccc(F)cc1CCO ⇌ NC(=O)c1ccc(F)cc1CC=O + hydrogen ([H][H])	loss of hydrogen from the alcohol	18.8	9.5
NC(=O)c1ccc(F)cc1CCO + chlorine (ClCl) ⇌ NC(=O)c1c(Cl)cc(F)cc1CCO + hydrogen chloride (Cl)	chlorination of the aromatic ring	-26.4	-25.8
NC(=O)c1ccc(F)cc1CCO + water (O) ⇌ ammonia (N) + O=C(O)c1ccc(F)cc1CCO	hydrolysis of the C(=O)-N bond	3.2	2.5
NC(=O)c1ccc(F)cc1CCO + chlorine (ClCl) ⇌ NC(=O)c1cc(Cl)c(F)cc1CCO + hydrogen chloride (Cl)	chlorination of the aromatic ring	-26.2	-25.8
NC(=O)c1ccc(F)cc1CCO + methane (C) ⇌ Cc1ccc(F)cc1CCO + formamide (NC=O)	exchange of groups with methane	10.1	6.7
NC(=O)c1ccc(F)cc1CCO + chlorine (ClCl) ⇌ NC(=O)c1ccc(F)cc1C(Cl)CO + hydrogen chloride (Cl)	chlorination of a saturated carbon	-27.3	-27.0
NC(=O)c1ccc(F)cc1CCO ⇌ C=Cc1cc(F)ccc1C(N)=O + water (O)	loss of water	10.8	-1.1
NC(=O)c1ccc(F)cc1CCO + nitric acid (O[N+](=O)[O-]) ⇌ NC(=O)c1ccc(F)c([N+](=O)[O-])c1CCO + water (O)	nitration of the aromatic ring with nitric acid	-21.3	-20.3
NC(C(=O)OCS)C(F)(F)F + chlorine (ClCl) ⇌ NC(Cl)(C(=O)OCS)C(F)(F)F + hydrogen chloride (Cl)	chlorination of a saturated carbon	-27.1	-25.9
NC(C(=O)OCS)C(F)(F)F + chlorine (ClCl) ⇌ NC(C(=O)OC(S)Cl)C(F)(F)F + hydrogen chloride (Cl)	chlorination of a saturated carbon	-24.6	-24.0
NC(C(=O)OCS)C(F)(F)F + methane (C) ⇌ CC(N)C(F)(F)F + O=COCS	exchange of groups with methane	3.2	1.1
NC(C(=O)OCS)C(F)(F)F + water (O) ⇌ NC(C(=O)O)C(F)(F)F + OCS	hydrolysis of the C(=O)-O bond	3.5	1.7
NC(C(=O)OCS)C(F)(F)F + methane (C) ⇌ CC(=O)OCS + NCC(F)(F)F	exchange of groups with methane	-1.6	-4.6
COC1C(=O)NC(=O)C1[N+](=O)[O-] + 3 hydrogen ([H][H]) ⇌ COC1C(=O)NC(=O)C1N + 2 water (O)	reduction of the nitro group with hydrogen	-112.0	-108.6
COC1C(=O)NC(=O)C1[N+](=O)[O-] + chlorine (ClCl) ⇌ O=C1NC(=O)C([N+](=O)[O-])C1OCCl + hydrogen chloride (Cl)	chlorination of a saturated carbon	-31.5	-30.5
COC1C(=O)NC(=O)C1[N+](=O)[O-] + chlorine (ClCl) ⇌ COC1C(=O)NC(=O)C1(Cl)[N+](=O)[O-] + hydrogen chloride (Cl)	chlorination of a saturated carbon	-21.7	-20.8
CCc1cc(C(=O)OC)c(C(F)(F)F)o1 + methane (C) ⇌ ethane (CC) + COC(=O)c1cc(C)oc1C(F)(F)F	exchange of groups with methane	2.6	1.6
CCc1cc(C(=O)OC)c(C(F)(F)F)o1 + chlorine (ClCl) ⇌ CCc1oc(C(F)(F)F)c(C(=O)OC)c1Cl + hydrogen chloride (Cl)	chlorination of the aromatic ring	-23.6	-23.2
CCc1cc(C(=O)OC)c(C(F)(F)F)o1 + water (O) ⇌ CCc1cc(C(=O)O)c(C(F)(F)F)o1 + methanol (CO)	hydrolysis of the C(=O)-O bond	5.6	4.4
CCc1cc(C(=O)OC)c(C(F)(F)F)o1 + chlorine (ClCl) ⇌ COC(=O)c1cc(C(C)Cl)oc1C(F)(F)F + hydrogen chloride (Cl)	chlorination of a saturated carbon	-27.7	-26.8
CCc1cc(C(=O)OC)c(C(F)(F)F)o1 + methane (C) ⇌ CCc1cc(C)c(C(F)(F)F)o1 + methyl formate (COC=O)	exchange of groups with methane	6.3	3.4
CCc1cc(C(=O)OC)c(C(F)(F)F)o1 + chlorine (ClCl) ⇌ CCc1cc(C(=O)OCCl)c(C(F)(F)F)o1 + hydrogen chloride (Cl)	chlorination of a saturated carbon	-27.6	-26.6
CCc1cc(C(=O)OC)c(C(F)(F)F)o1 + nitric acid (O[N+](=O)[O-]) ⇌ CCc1oc(C(F)(F)F)c(C(=O)OC)c1[N+](=O)[O-] + water (O)	nitration of the aromatic ring with nitric acid	-22.2	-20.8
COCC(C)(C)C(C)C + methane (C) ⇌ ethane (CC) + CCC(C)(C)COC	exchange of groups with methane	2.3	0.9
COCC(C)(C)C(C)C + chlorine (ClCl) ⇌ COCC(C)(C)C(C)CCl + hydrogen chloride (Cl)	chlorination of a saturated carbon	-28.6	-28.0
COCC(C)(C)C(C)C + methane (C) ⇌ CC(C)C(C)C + CCOC	exchange of groups with methane	4.0	1.5
COCC(C)(C)C(C)C + chlorine (ClCl) ⇌ COC(Cl)C(C)(C)C(C)C + hydrogen chloride (Cl)	chlorination of a saturated carbon	-34.0	-33.1
CN(C)CC(=O)OCP(C)C + methane (C) ⇌ CCN(C)C + CP(C)COC=O	exchange of groups with methane	8.7	6.1
CN(C)CC(=O)OCP(C)C + methane (C) ⇌ CC(=O)OCP(C)C + trimethylamine (CN(C)C)	exchange of groups with methane	1.9	-0.4
CN(C)CC(=O)OCP(C)C + water (O) ⇌ CN(C)CC(=O)O + CP(C)CO	hydrolysis of the C(=O)-O bond	4.0	2.3
CN(C)CC(=O)OCP(C)C + chlorine (ClCl) ⇌ CN(CCl)CC(=O)OCP(C)C + hydrogen chloride (Cl)	chlorination of a saturated carbon	-33.1	-32.5
CN(C)CC(=O)OCP(C)C + chlorine (ClCl) ⇌ CN(C)C(Cl)C(=O)OCP(C)C + hydrogen chloride (Cl)	chlorination of a saturated carbon	-29.5	-29.3
OCC[SiH2]C[SiH3] + methane (C) ⇌ ethanol (CCO) + C[SiH2]C[SiH3]	exchange of groups with methane	0.8	-1.9
OCC[SiH2]C[SiH3] + methane (C) ⇌ CC[SiH2]C[SiH3] + methanol (CO)	exchange of groups with methane	6.6	4.1
OCC[SiH2]C[SiH3] ⇌ O=CC[SiH2]C[SiH3] + hydrogen ([H][H])	loss of hydrogen from the alcohol	14.6	5.5
OCC[SiH2]C[SiH3] ⇌ C=C[SiH2]C[SiH3] + water (O)	loss of water	9.8	-1.8
OCC[SiH2]C[SiH3] + chlorine (ClCl) ⇌ OC(Cl)C[SiH2]C[SiH3] + hydrogen chloride (Cl)	chlorination of a saturated carbon	-34.8	-34.5
OCC[SiH2]C[SiH3] + chlorine (ClCl) ⇌ OCC[SiH2]C([SiH3])Cl + hydrogen chloride (Cl)	chlorination of a saturated carbon	-24.8	-24.2